## Calculated acidities of CCC(O)C(C)=O (isolated molecules, 298.15 K, from a machine-learned potential, ±0.4 kcal/mol)

ion formed: atom | deprotonation enthalpy (kcal/mol)
[CH2-]C(=O)C(O)CC: C | 357.5
CC[C-](O)C(C)=O: C | 363.5
CCC([O-])C(C)=O: O | 366.6